Calculated positions (Å), a relaxed molecule. Atoms in no particular order

atom x y z
O1 0.810 -1.476 1.927
H2 3.599 -1.474 0.475
N3 1.694 0.352 0.935
H4 -3.360 -0.592 -2.547
H5 -2.246 1.410 -1.850
N6 0.236 1.924 -0.990
H7 2.329 -1.765 -0.715
O8 -1.618 -1.509 -0.113
C9 -0.724 1.365 -0.372
H10 2.128 0.681 0.089
C11 2.579 -1.831 0.344
C12 -2.061 0.939 -0.885
H13 2.501 -2.864 0.663
O14 -0.594 1.006 0.924
H15 -2.826 1.296 -0.190
H16 -0.038 2.130 -1.944
C17 1.613 -1.001 1.144
H18 1.003 2.237 1.368
H19 -1.119 -1.103 0.604
H20 0.565 0.953 2.548
O21 -2.970 -1.227 -1.948
B22 -2.207 -0.654 -0.973
C23 0.704 1.203 1.503

Bonds of each atom but hydrogen, with their lengths:
O1: C17 1.218
N3: H10 1.006, C17 1.371, C23 1.424
N6: C9 1.271, H16 1.014
O8: H19 0.963, B22 1.348
C9: N6 1.271, C12 1.494, O14 1.351
C11: H2 1.089, H7 1.090, H13 1.084, C17 1.504
C12: H5 1.090, C9 1.494, H15 1.093, B22 1.602
O14: C9 1.351, C23 1.435
C17: O1 1.218, N3 1.371, C11 1.504
O21: H4 0.956, B22 1.364
B22: O8 1.348, C12 1.602, O21 1.364
C23: N3 1.424, O14 1.435, H18 1.085, H20 1.083

Double bonds: O1=C17, N6=C9

SMILES: CC(=O)NCOC(=N)CB(O)O

Atoms in the order of the SMILES: C11, C17, O1, N3, C23, O14, C9, N6, C12, B22, O8, O21